**Calculated reaction energies (isolated molecules, 298.15 K, from a machine-learned potential, ±0.6 kcal/mol)**

| reaction | heat of reaction (kcal/mol) |
| --- | --- |
| O=CC=COC[SiH3] + BrBr = O=CC(Br)C(Br)OC[SiH3] | -19.7 |
| O=CC=COC[SiH3] + NO = ON=CC=COC[SiH3] + O | -11.8 |